# Geometry (calculated, gas phase, Å, at the energy minimum)

## C[C@@H]1SC[C@@H]2SCO[C@@H]2[C@@]1(CO)B(O)O, C8H15BO4S2

30
C[C@@H]1SC[C@@H]2SCO[C@@H]2[C@@]1(CO)B(O)O
S 1.668 -0.300 1.834
H -1.979 -0.098 -0.134
H 1.433 2.470 -1.805
H 1.938 1.475 0.368
H 3.258 -0.390 -0.539
C 2.228 -0.252 -0.861
O -0.677 -1.348 -1.115
C -0.942 -0.444 -0.038
H 2.241 0.296 -1.804
C -1.611 -2.387 -1.020
H -2.157 3.085 1.160
C -0.849 -1.307 1.224
C -0.171 1.400 -1.500
H -1.230 -3.250 -1.557
O 0.515 2.643 -1.591
H -1.331 -0.809 2.065
S -1.818 -2.780 0.774
C -0.036 0.789 -0.094
O -0.223 2.148 2.164
O -1.818 2.483 0.494
C 1.453 0.507 0.214
H 0.176 0.704 -2.263
H 0.593 -2.294 2.490
H 1.785 -1.224 -1.060
H -1.219 1.614 -1.693
B -0.683 1.862 0.921
C 0.575 -1.714 1.569
H 0.984 -2.337 0.776
H -2.580 -2.081 -1.416
H 0.476 1.539 2.438

Rotational constants (GHz): 0.649, 0.421, 0.389

## C[C@@H]1SC[C@@H]2SCO[C@@H]2[C@]1(CO)B(O)O, C8H15BO4S2

30
C[C@@H]1SC[C@@H]2SCO[C@@H]2[C@]1(CO)B(O)O
H -0.831 0.514 3.599
H -1.404 2.566 -2.640
O -0.861 1.790 -2.482
H -0.688 -0.980 -2.262
O -0.515 0.584 1.593
C 0.591 0.282 0.722
B -0.694 1.569 -1.146
H 0.477 1.622 3.075
C 0.159 0.268 -0.750
H 1.158 0.281 -2.647
H 2.096 -0.513 -1.368
O 2.084 1.566 -1.301
S 0.195 -2.534 -0.767
C -0.658 -0.976 -1.170
H 0.863 -3.131 1.417
H -0.609 -2.171 1.474
H -1.181 2.067 0.638
H 2.797 1.693 -1.927
H -2.617 -1.861 -1.024
C 1.438 0.329 -1.593
H -2.136 -0.975 0.429
C -0.010 0.660 2.904
O -1.287 2.405 -0.260
C -2.095 -0.980 -0.658
C 1.193 -1.005 1.293
S 1.242 -0.673 3.083
C 0.371 -2.251 1.006
H 1.334 1.077 0.835
H 2.215 -1.129 0.940
H -2.628 -0.095 -1.010

Rotational constants (GHz): 0.644, 0.447, 0.371